**Calculated geometry (isolated molecules, Å, at the energy minimum)**

32
C13H15NO3
N -5.45 -1.20 -1.55
H 2.32 1.12 -1.54
H 4.81 1.00 -1.30
H -4.29 1.19 -1.58
C -4.18 -0.84 -0.91
H 2.28 -0.82 2.20
C 2.78 1.33 -0.57
H 4.66 2.59 -0.54
H -0.05 -1.96 -0.14
C 4.33 0.81 0.82
C -0.48 0.23 0.88
C -2.51 0.80 -0.43
C 2.98 0.17 0.42
C -2.28 -1.45 0.39
O 0.75 -1.75 0.36
C 1.93 -0.06 1.49
H -2.13 1.81 -0.51
H 3.15 -0.76 -0.13
O -6.05 -0.32 -2.15
C -3.48 -1.80 -0.21
H 4.19 1.49 1.66
H -0.41 1.24 1.28
C -3.71 0.47 -1.03
C -1.76 -0.16 0.28
C 0.63 -0.52 0.91
H 5.16 0.15 1.03
H -1.76 -2.19 1.00
O -5.82 -2.36 -1.44
H -3.89 -2.80 -0.12
H 1.76 0.86 2.05
C 4.30 1.57 -0.52
H 2.24 2.15 -0.10
SMILES: O=[N+]([O-])c1ccc(/C=C(\O)CC2CCC2)cc1

27
C11H11NO4
H 3.35 -0.30 -1.05
H 4.50 2.94 -2.37
C -2.05 -1.41 -0.37
C 2.84 1.63 -1.78
C 0.20 -0.53 -0.72
H -4.05 -2.16 -0.02
C 4.23 2.07 -1.80
O -5.40 -1.89 1.93
H 5.01 1.34 -1.63
O -4.51 -0.79 3.57
H 2.19 -0.32 -2.39
H -1.99 -1.83 -1.36
C -0.96 -0.69 0.14
H 0.14 -1.01 -1.69
C -1.07 -0.16 1.44
H -0.25 0.40 1.86
H 2.39 1.29 0.61
C 2.47 0.20 -1.47
H 2.10 2.21 -2.32
C -3.21 -1.61 0.37
C 1.35 0.12 -0.47
N -4.48 -1.26 2.44
O 1.59 0.74 0.71
O 3.40 2.35 -0.66
C -2.22 -0.35 2.19
H -2.31 0.06 3.19
C -3.27 -1.06 1.65
SMILES: O=[N+]([O-])c1ccc(/C=C(\O)C[C@@H]2CO2)cc1

25
C9H11NO3Si
N 3.06 -0.20 3.61
H -1.57 1.53 -0.24
Si -2.93 -1.05 -3.16
C 1.60 -1.04 1.82
C 0.64 1.54 1.37
C 2.06 0.04 2.56
H -1.47 0.87 -3.60
H 0.24 -1.65 0.29
H 0.26 2.54 1.20
H 1.96 2.13 2.97
H -2.62 1.24 -2.31
O 3.45 -1.34 3.77
C -0.88 0.20 -1.68
C -1.94 0.48 -2.69
H 1.97 -2.03 2.03
C -0.84 0.76 -0.45
H -3.45 -1.70 -1.94
H -2.10 -2.01 -3.91
O 0.02 -0.70 -2.14
H 0.75 -0.77 -1.52
C 0.16 0.48 0.58
O 3.44 0.77 4.25
H -4.06 -0.62 -4.01
C 1.58 1.33 2.36
C 0.65 -0.81 0.83
SMILES: O=[N+]([O-])c1ccc(/C=C(\O)C[SiH3])cc1

29
C13H11NO4
H -0.18 -0.66 -0.91
O 1.03 3.29 -4.75
N 1.06 2.14 -4.33
C 0.29 -3.98 1.87
C 0.40 -1.75 1.94
C -0.11 2.94 -2.32
C 0.52 -0.27 1.80
C 0.46 1.88 -3.02
C -0.68 1.40 -0.53
O -0.15 -2.19 3.12
H -0.61 -4.05 3.91
H 0.87 -0.21 -3.11
C -0.67 2.69 -1.08
H -2.22 1.71 0.98
H -1.21 -0.40 3.45
H -0.09 3.93 -2.74
C -0.81 0.43 1.78
H 1.08 0.12 2.65
H -1.11 3.50 -0.52
H 1.12 -2.76 0.16
H 0.37 -5.00 1.55
C -0.13 0.35 -1.28
C -1.30 1.18 0.78
C 0.68 -2.81 1.14
O -1.53 0.35 2.93
C 0.45 0.59 -2.52
H 1.09 -0.05 0.90
O 1.56 1.19 -4.92
C -0.20 -3.55 3.05
SMILES: O=[N+]([O-])c1ccc(/C=C(/O)Cc2ccco2)cc1